Proton affinities, computed (gas phase, 298.15 K, from a machine-learned potential, ±2 kJ/mol):

**N#Cc1c(S)cccc1[N+](=O)[O-]**

ion formed: atom, proton affinity (kJ/mol)
- [NH+]#Cc1c(S)cccc1[N+](=O)[O-]: N, 807
- N#Cc1c([SH2+])cccc1[N+](=O)[O-]: S, 729

**N#Cc1ccc(C=CC=CN)cc1**

- [NH+]#Cc1ccc(C=CC=CN)cc1: N, 867
- N#Cc1ccc(C=CC=C[NH3+])cc1: N, 861

**NCc1coc(C(F)(F)F)n1**

- [NH3+]Cc1coc(C(F)(F)F)n1: N, 898
- NCc1coc(C(F)(F)F)[nH+]1: N, 875

**NCOC(=O)C(O)Cl**

- [NH3+]COC(=O)C(O)Cl: N, 854

**CN(C)c1ccc2cc(C(C)(C)C)oc2c1**

- C[NH+](C)c1ccc2cc(C(C)(C)C)oc2c1: N, 961

**C#CCCC(=O)OC(C=C)C(=O)OC**

- C#CCCC(=O)OC(C=C)C(=[OH+])OC: O, 868
- C#CCCC(=[OH+])OC(C=C)C(=O)OC: O, 864
- C#CCCC(=O)[OH+]C(C=C)C(=O)OC: O, 807

**OB(O)C1NC1c1ccncc1**

- OB(O)C1NC1c1cc[nH+]cc1: N, 960
- OB(O)C1[NH2+]C1c1ccncc1: N, 921
- OB([OH2+])C1NC1c1ccncc1: O, 782

**CS(=O)(=O)CNC(=O)CC#N**

- CS(=O)(=O)CNC(=[OH+])CC#N: O, 843
- CS(=O)(=O)CNC(=O)CC#[NH+]: N, 768